Computed electron affinities of radicals (gas phase, 298.15 K, ±0.5 kcal/mol)

radical	anion	electron affinity (kcal/mol)
[NH]CC=CC(N)C=O	[NH-]CC=CC(N)C=O	32.8
NCC=C[C](N)C=O	NCC=C[C-](N)C=O	36.3
[NH]C(C=O)C=CCN	[NH-]C(C=O)C=CCN	39.3
O=C([CH]C1CC1)CCO	O=C([CH-]C1CC1)CCO	46.9
O=C([CH]CO)CC1CC1	O=C([CH-]CO)CC1CC1	51.1
[O]CCC(=O)CC1CC1	O=C(CC[O-])CC1CC1	56.0
CSc1cccc2c1[N]C(C1CC1)=C2	CSc1cccc2cc(C3CC3)[n-]c12	60.8
COC(=O)c1cc([O])on1	COC(=O)c1cc([O-])on1	69.6
FC1=N[N]C(OC(F)(F)F)=C1	Fc1cc(OC(F)(F)F)[n-]n1	80.1
NS(=O)(=O)C1=C(OCCBr)C=N[N]1	NS(=O)(=O)c1[n-]ncc1OCCBr	81.0
[NH]S(=O)(=O)c1[nH]ncc1OCCBr	[NH-]S(=O)(=O)c1[nH]ncc1OCCBr	91.3